Heats of reaction, calculated (isolated molecules, 298.15 K, machine-learned potential, ±0.5 kcal/mol):

reaction	type	reaction enthalpy (kcal/mol)
NC=C=CCN + chlorine (ClCl) → NC=C=CC(N)Cl + hydrogen chloride (Cl)	chlorination of a saturated carbon	-33.8
NC=C=CCN + bromine (BrBr) → NC=C(Br)C(Br)CN	addition of bromine to the C=C bond	-46.1
NC=C=CCN + hydrogen ([H][H]) → NCC=CCN	hydrogenation of the C=C bond	-36.9
NC=C=CCN + methane (C) → CC=C=CN + methylamine (CN)	exchange of groups with methane	5.2
NC=C=CCN + hydrogen bromide (Br) → NCC=C(Br)CN	addition of hydrogen bromide to the C=C bond	-25.8
NC=C=CCN + hydrogen ([H][H]) → NC=CCCN	hydrogenation of the C=C bond	-44.0
NC=C=CCN + 1,3-butadiene (C=CC=C) → NCC=C1CC=CCC1N	Diels-Alder reaction with 1,3-butadiene	-49.1
NC=C=CCN + hydrogen bromide (Br) → NC=C(Br)CCN	addition of hydrogen bromide to the C=C bond	-33.4